Isomers of C7H10O3 (computed, gas phase, 298.15 K, from a machine-learned potential, ±0.009 eV)

isomer: relative enthalpy (eV)
C=C(C)[C@@H](O)/C=C/C(=O)O: 0.000
C=C(C)[C@@H](O)/C=C\C(=O)O: 0.061